Conformers, calculated (gas phase, atoms numbered as in the SMILES, hydrogens last, machine-learned potential, ±0.1 kcal/mol)

CN[C@@H]1C[C@@](F)(N(C)C)CCC[C@]1(CSc1nc[nH]n1)S(C)(=O)=O:

conformer: shape | relative energy (kcal/mol)
1: C1-N2-C3-C4 -74°; C4-C5-N7-C8 -67°; C12-C13-C14-S15 75°; C13-C14-S15-C16 -108°; C14-S15-C16-N17 178° | 0.00
2: C1-N2-C3-C4 -78°; C4-C5-N7-C8 164°; C12-C13-C14-S15 60°; C13-C14-S15-C16 165°; C14-S15-C16-N17 -178° | 0.75
3: C1-N2-C3-C4 -69°; C4-C5-N7-C8 -61°; C12-C13-C14-S15 77°; C13-C14-S15-C16 -105°; C14-S15-C16-N17 178°; hydrogen bond N2-H···O23 2.15 Å | 1.00
4: C1-N2-C3-C4 -82°; C4-C5-N7-C8 164°; C12-C13-C14-S15 64°; C13-C14-S15-C16 -94°; C14-S15-C16-N17 171°; hydrogen bond N2-H···O23 2.13 Å | 1.93
5: C1-N2-C3-C4 -76°; C4-C5-N7-C8 169°; C12-C13-C14-S15 174°; C13-C14-S15-C16 -88°; C14-S15-C16-N17 167° | 3.36

CN[C@@H]1C[C@](F)(N(C)C)CCC[C@@]1(CSc1nc[nH]n1)S(C)(=O)=O:

1: C1-N2-C3-C4 -77°; C4-C5-N7-C8 -166°; C12-C13-C14-S15 -71°; C13-C14-S15-C16 86°; C14-S15-C16-N17 36° | 0.00
2: C1-N2-C3-C4 -78°; C4-C5-N7-C8 -167°; C12-C13-C14-S15 33°; C13-C14-S15-C16 -99°; C14-S15-C16-N17 -174°; hydrogen bond N2-H···O23 2.01 Å | 0.03
3: C1-N2-C3-C4 -78°; C4-C5-N7-C8 -177°; C12-C13-C14-S15 54°; C13-C14-S15-C16 104°; C14-S15-C16-N17 46° | 0.03
4: C1-N2-C3-C4 -77°; C4-C5-N7-C8 -53°; C12-C13-C14-S15 -43°; C13-C14-S15-C16 90°; C14-S15-C16-N17 10°; hydrogen bond N2-H···O24 2.15 Å | 0.96
5: C1-N2-C3-C4 -68°; C4-C5-N7-C8 48°; C12-C13-C14-S15 -68°; C13-C14-S15-C16 99°; C14-S15-C16-N17 16°; hydrogen bond N2-H···O23 2.26 Å | 3.35

CN[C@@H]1C[C@](F)(N(C)C)CCC[C@]1(CSc1nc[nH]n1)S(C)(=O)=O:

1: C1-N2-C3-C4 -83°; C4-C5-N7-C8 -177°; C12-C13-C14-S15 168°; C13-C14-S15-C16 -103°; C14-S15-C16-N17 -1°; hydrogen bond N2-H···O23 2.11 Å | 0.00
2: C1-N2-C3-C4 -80°; C4-C5-N7-C8 -177°; C12-C13-C14-S15 77°; C13-C14-S15-C16 95°; C14-S15-C16-N17 23°; hydrogen bond N2-H···O23 2.19 Å | 1.35
3: C1-N2-C3-C4 -57°; C4-C5-N7-C8 62°; C12-C13-C14-S15 -54°; C13-C14-S15-C16 -103°; C14-S15-C16-N17 129°; hydrogen bond N2-H···O24 1.97 Å | 2.75
4: C1-N2-C3-C4 -77°; C4-C5-N7-C8 -178°; C12-C13-C14-S15 -48°; C13-C14-S15-C16 -169°; C14-S15-C16-N17 175°; hydrogen bond N2-H···O23 2.25 Å | 3.40
5: C1-N2-C3-C4 -71°; C4-C5-N7-C8 52°; C12-C13-C14-S15 -41°; C13-C14-S15-C16 102°; C14-S15-C16-N17 -6°; hydrogen bond N2-H···O24 2.15 Å | 6.41

CN[C@@H]1C[C@@H](F)C[C@]1(N)[C@@H](O)c1cnccc1C(N)=O:

1: C1-N2-C3-C4 -155°; C7-C8-N9-H31 60°; C7-C8-C10-O11 -67°; C8-C10-O11-H34 -63°; C8-C10-C12-C13 81°; hydrogen bond O11-H···N2 1.89 Å | 0.00
2: C1-N2-C3-C4 -84°; C7-C8-N9-H31 -49°; C7-C8-C10-O11 -48°; C8-C10-O11-H34 -56°; C8-C10-C12-C13 -79°; hydrogen bond N9-H···O20 2.09 Å; hydrogen bond O11-H···N2 1.89 Å | 0.39
3: C1-N2-C3-C4 -140°; C7-C8-N9-H31 -59°; C7-C8-C10-O11 -49°; C8-C10-O11-H34 -44°; C8-C10-C12-C13 -32°; hydrogen bond O11-H···N2 1.83 Å; hydrogen bond N19-H···O11 1.98 Å | 1.70
4: C1-N2-C3-C4 -71°; C7-C8-N9-H31 47°; C7-C8-C10-O11 -70°; C8-C10-O11-H34 91°; C8-C10-C12-C13 98°; hydrogen bond O11-H···O20 1.72 Å | 1.84
5: C1-N2-C3-C4 -149°; C7-C8-N9-H31 -79°; C7-C8-C10-O11 63°; C8-C10-O11-H34 -165°; C8-C10-C12-C13 -19°; hydrogen bond O11-H···O20 1.89 Å | 2.42

CN[C@@H]1C[C@@H](F)C[C@]1(N)[C@H](O)c1cnccc1C(N)=O:

1: C1-N2-C3-C4 -68°; C7-C8-N9-H31 53°; C7-C8-C10-O11 -176°; C8-C10-O11-H34 -89°; C8-C10-C12-C13 -105°; hydrogen bond N2-H···O11 2.12 Å; hydrogen bond O11-H···O20 1.74 Å | 0.00
2: C1-N2-C3-C4 -80°; C7-C8-N9-H31 173°; C7-C8-C10-O11 -61°; C8-C10-O11-H34 -45°; C8-C10-C12-C13 77°; hydrogen bond N9-H···O20 2.23 Å; hydrogen bond O11-H···N2 1.86 Å | 3.95
3: C1-N2-C3-C4 -66°; C7-C8-N9-H31 -57°; C7-C8-C10-O11 -166°; C8-C10-O11-H34 73°; C8-C10-C12-C13 93°; hydrogen bond O11-H···N2 2.17 Å | 4.41
4: C1-N2-C3-C4 -80°; C7-C8-N9-H31 45°; C7-C8-C10-O11 -60°; C8-C10-O11-H34 -57°; C8-C10-C12-C13 35°; hydrogen bond O11-H···N2 1.91 Å; hydrogen bond N19-H···O11 1.96 Å | 4.42
5: C1-N2-C3-C4 58°; C7-C8-N9-H31 75°; C7-C8-C10-O11 178°; C8-C10-O11-H34 -35°; C8-C10-C12-C13 77°; hydrogen bond O11-H···N9 2.08 Å | 5.85

CN[C@@H]1C[C@H](F)C[C@@]1(N)[C@@H](O)c1cnccc1C(N)=O:

1: C1-N2-C3-C4 -60°; C7-C8-N9-H31 -144°; C7-C8-C10-O11 -74°; C8-C10-O11-H34 -35°; C8-C10-C12-C13 103°; hydrogen bond O11-H···N9 1.98 Å; hydrogen bond N19-H···O11 1.82 Å | 0.00
2: C1-N2-C3-C4 -67°; C7-C8-N9-H31 157°; C7-C8-C10-O11 -179°; C8-C10-O11-H34 -41°; C8-C10-C12-C13 -79°; hydrogen bond O11-H···N2 1.95 Å | 0.61
3: C1-N2-C3-C4 -61°; C7-C8-N9-H31 -146°; C7-C8-C10-O11 57°; C8-C10-O11-H34 63°; C8-C10-C12-C13 77°; hydrogen bond O11-H···O20 1.94 Å | 2.23
4: C1-N2-C3-C4 -59°; C7-C8-N9-H31 84°; C7-C8-C10-O11 -72°; C8-C10-O11-H34 -151°; C8-C10-C12-C13 104°; hydrogen bond N19-H···O11 1.82 Å | 3.30